## Effects of one substituent (computed, isolated molecules, 298.15 K, ±0.03 eV)

### Bond dissociation enthalpy

substituent: molecule; product; bond dissociation enthalpy (eV)
- vinyl: C=Cc1ccc(Cc2ccccc2)cc1; C=Cc1c[c]c(Cc2ccccc2)cc1 + [H]; 4.888
- dimethylamino: CN(C)c1ccc(Cc2ccccc2)cc1; CN(C)c1c[c]c(Cc2ccccc2)cc1 + [H]; 4.862
- cyano: N#Cc1ccc(Cc2ccccc2)cc1; N#Cc1c[c]c(Cc2ccccc2)cc1 + [H]; 4.929
- aminomethyl: NCc1ccc(Cc2ccccc2)cc1; NCc1c[c]c(Cc2ccccc2)cc1 + [H]; 4.873
- nitro: O=[N+]([O-])c1ccc(Cc2ccccc2)cc1; O=[N+]([O-])c1c[c]c(Cc2ccccc2)cc1 + [H]; 4.915
- hydroperoxy: OOc1ccc(Cc2ccccc2)cc1; OOc1c[c]c(Cc2ccccc2)cc1 + [H]; 4.881
- acetoxy: CC(=O)Oc1ccc(Cc2ccccc2)cc1; CC(=O)Oc1c[c]c(Cc2ccccc2)cc1 + [H]; 4.891
- difluoromethyl: FC(F)c1ccc(Cc2ccccc2)cc1; FC(F)c1c[c]c(Cc2ccccc2)cc1 + [H]; 4.905
- peroxycarboxy: O=C(OO)c1ccc(Cc2ccccc2)cc1; O=C(OO)c1c[c]c(Cc2ccccc2)cc1 + [H]; 4.905
- formyl: O=Cc1ccc(Cc2ccccc2)cc1; O=Cc1c[c]c(Cc2ccccc2)cc1 + [H]; 4.900
- chloro: Clc1ccc(Cc2ccccc2)cc1; Clc1c[c]c(Cc2ccccc2)cc1 + [H]; 4.892
- nitrooxy: O=[N+]([O-])Oc1ccc(Cc2ccccc2)cc1; O=[N+]([O-])Oc1c[c]c(Cc2ccccc2)cc1 + [H]; 4.904

- trifluoromethyl: NCCNC(=O)OCC(F)(F)F; NCCNC(=O)O[CH]C(F)(F)F + [H]; 4.370
- nitro: NCCNC(=O)OC[N+](=O)[O-]; NCCNC(=O)O[CH][N+](=O)[O-] + [H]; 4.285
- phenyl: NCCNC(=O)OCc1ccccc1; NCCNC(=O)O[CH]c1ccccc1 + [H]; 3.719
- cyclopropyl: NCCNC(=O)OCC1CC1; NCCNC(=O)O[CH]C1CC1 + [H]; 4.194
- benzyl: NCCNC(=O)OCCc1ccccc1; NCCNC(=O)O[CH]Cc1ccccc1 + [H]; 4.301
- isopropyl: CC(C)COC(=O)NCCN; CC(C)[CH]OC(=O)NCCN + [H]; 4.246
- methylthio: CSCOC(=O)NCCN; CS[CH]OC(=O)NCCN + [H]; 4.101
- bromo: NCCNC(=O)OCBr; NCCNC(=O)O[CH]Br + [H]; 4.204
- hydroxymethyl: NCCNC(=O)OCCO; NCCNC(=O)O[CH]CO + [H]; 4.281
- tert-butyl: CC(C)(C)COC(=O)NCCN; CC(C)(C)[CH]OC(=O)NCCN + [H]; 4.261
- hydroxy: NCCNC(=O)OCO; NCCNC(=O)O[CH]O + [H]; 4.239
- vinyl: C=CCOC(=O)NCCN; C=C[CH]OC(=O)NCCN + [H]; 3.563

### Proton affinity

substituent: molecule; product; proton affinity (eV)
- hydroxymethyl: CN(C)CC(=O)Nc1cccc(CO)c1; CN(C)CC(=[OH+])Nc1cccc(CO)c1; 9.654
- methylthio: CSc1cccc(NC(=O)CN(C)C)c1; CSc1cccc(NC(=[OH+])CN(C)C)c1; 9.572
- vinyl: C=Cc1cccc(NC(=O)CN(C)C)c1; C=Cc1cccc(NC(=[OH+])CN(C)C)c1; 9.585
- tert-butyl: CN(C)CC(=O)Nc1cccc(C(C)(C)C)c1; CN(C)CC(=[OH+])Nc1cccc(C(C)(C)C)c1; 9.645
- dimethylamino: CN(C)CC(=O)Nc1cccc(N(C)C)c1; CN(C)CC(=[OH+])Nc1cccc(N(C)C)c1; 9.719
- methyl: Cc1cccc(NC(=O)CN(C)C)c1; Cc1cccc(NC(=[OH+])CN(C)C)c1; 9.625
- isopropyl: CC(C)c1cccc(NC(=O)CN(C)C)c1; CC(C)c1cccc(NC(=[OH+])CN(C)C)c1; 9.621
- aminomethyl: CN(C)CC(=O)Nc1cccc(CN)c1; CN(C)CC(=[OH+])Nc1cccc(CN)c1; 9.695
- ethyl: CCc1cccc(NC(=O)CN(C)C)c1; CCc1cccc(NC(=[OH+])CN(C)C)c1; 9.626
- acetamido: CC(=O)Nc1cccc(NC(=O)CN(C)C)c1; CC(=O)Nc1cccc(NC(=[OH+])CN(C)C)c1; 9.767
- amino: CN(C)CC(=O)Nc1cccc(N)c1; CN(C)CC(=[OH+])Nc1cccc(N)c1; 9.653
- methoxy: COc1cccc(NC(=O)CN(C)C)c1; COc1cccc(NC(=[OH+])CN(C)C)c1; 9.612